Enthalpies of isomers of C6H8O3 (calculated, isolated molecules, 298.15 K, from a machine-learned potential, ±0.19 kcal/mol)

{"isomer": "C1=C[C@@H]([C@H]2CO2)OOC1", "delta_h_relative_to_the_lowest_isomer_listed_kcal_per_mol": 0.1}
{"isomer": "C1=C[C@@H]([C@@H]2CO2)OOC1", "delta_h_relative_to_the_lowest_isomer_listed_kcal_per_mol": 0.0}